**Geometry, computed (gas phase, Å, at the energy minimum)**

41
C14H22N4S
H -0.77 1.63 0.95
H -2.39 -1.40 -0.42
H 4.44 0.56 -3.16
H 1.19 1.78 -0.27
N 0.96 -1.04 -2.93
H -2.11 2.07 3.02
C -0.64 -0.14 -0.31
S -1.33 1.01 -1.56
H -4.31 0.65 1.54
H 1.60 1.78 2.07
C 1.52 0.79 1.62
C 1.74 -1.02 -4.02
H -1.44 0.64 3.79
C -2.23 0.99 3.15
H -3.30 1.87 0.77
H -0.66 -3.36 0.16
C 2.74 0.18 -1.88
H -3.51 0.30 0.01
H 1.15 -1.21 0.04
C -3.40 0.80 0.97
H 0.33 -0.82 2.01
C 3.45 0.12 -3.06
H -0.97 0.28 -2.63
H 3.69 0.08 0.05
N -0.82 -2.46 0.57
C -1.31 -1.51 -0.45
H 1.34 -1.51 -4.90
C -2.20 0.30 1.78
H -1.51 -2.59 1.30
H 2.32 0.18 2.04
C 1.48 -0.42 -1.87
N 0.24 0.19 2.02
N 2.95 -0.48 -4.15
H -2.32 -0.78 1.95
C 0.87 -0.30 -0.50
H -3.20 0.82 3.63
C 1.66 0.87 0.10
C -0.85 0.54 1.10
H 3.57 1.73 -0.58
C 3.06 0.77 -0.53
H -1.05 -1.89 -1.44

Structure: CC(C)[C@H]1NC[C@H]2Cc3cncnc3[C@@H]2[C@@]1(S)CN

30
C16H12FN
H -3.13 1.47 1.10
C -3.38 -0.61 0.69
C 1.13 0.16 -1.81
H 0.78 -2.02 -1.68
H -1.33 1.72 -0.60
C 2.18 0.91 2.27
C -1.80 0.76 -0.45
C -0.30 -0.17 -2.22
N 2.80 1.40 4.74
H 0.66 -1.45 0.39
C -1.37 -0.34 -1.20
C -2.80 0.63 0.50
H -3.47 -2.67 0.14
F -4.34 -0.75 1.61
H 1.14 -1.42 -3.37
H 3.03 2.73 1.53
C 2.51 1.82 1.27
H -1.67 -2.43 -1.56
C -1.98 -1.57 -0.98
H 1.26 -0.98 2.72
H -0.62 0.32 -3.14
H 1.64 0.83 -2.49
C 2.52 1.18 3.64
C -2.99 -1.72 -0.03
C 1.49 0.37 -0.39
C 0.78 -1.19 -2.37
C 1.18 -0.54 0.62
C 1.51 -0.27 1.94
H 2.42 2.26 -0.82
C 2.17 1.55 -0.04

Structure: N#Cc1ccc([C@H]2C[C@H]2c2ccc(F)cc2)cc1

30
C16H12FN
C -0.27 -4.14 -1.26
H -2.26 1.25 -0.50
C 0.26 2.41 -0.74
C 1.27 1.97 1.40
C 1.08 3.51 -0.91
N 3.55 5.90 -0.23
C -0.86 -0.47 -0.55
C -1.39 -2.57 0.75
H 1.34 1.37 2.29
H -2.68 -0.10 0.65
H 0.12 -2.29 -2.26
C -0.52 0.44 0.62
C -0.30 -2.75 -1.38
H -0.47 -0.14 -1.51
H -1.78 -4.43 1.76
H -0.46 2.17 -1.51
H -1.83 -1.97 1.54
F -0.79 -6.04 0.01
C 0.34 1.62 0.42
C -0.86 -1.95 -0.38
H 2.82 3.33 2.00
H -0.37 -0.08 1.56
C 2.10 3.07 1.24
C 2.01 3.84 0.08
C -0.81 -4.71 -0.12
H 0.15 -4.76 -2.03
C -1.92 0.39 0.06
C -1.37 -3.95 0.89
H 1.02 4.11 -1.80
C 2.87 4.98 -0.09

Structure: N#Cc1ccc([C@H]2C[C@@H]2c2ccc(F)cc2)cc1

35
C13H18N2OS
C 2.85 -3.16 -1.57
H -4.52 2.65 0.42
C -3.84 1.93 -0.02
H -3.76 -0.15 0.89
H 1.68 -0.66 1.82
C 1.46 -1.00 -2.29
C 0.83 0.56 -1.06
H -1.88 0.31 -0.68
C -2.39 2.38 -0.29
H 0.80 0.01 3.20
H -3.20 1.17 1.93
H 6.07 -1.53 -0.67
O 0.90 -0.09 -3.09
C -1.92 0.98 0.17
H 0.37 2.39 -0.16
H -4.29 1.51 -0.91
C -3.27 0.82 0.90
C 0.76 -0.74 2.40
C -0.47 -0.55 1.53
C 4.11 -2.53 -1.22
H 0.76 -1.72 2.87
H 2.14 -3.11 -0.75
H -0.72 1.55 1.83
H -2.07 3.15 0.42
H 1.46 1.36 0.77
C 0.56 1.36 0.16
H -2.13 2.69 -1.30
N 0.48 0.96 -2.25
H -1.37 -0.79 2.11
H -0.44 -1.26 0.70
N 1.45 -0.68 -1.03
S 2.06 -2.44 -3.04
C -0.64 0.86 0.98
C 5.15 -2.00 -0.93
H 3.01 -4.21 -1.84

Structure: C#CCSc1nc(C[C@H](CC)C2CCC2)no1

33
C10H15F4N3O
C 0.29 2.97 0.34
H -2.57 0.16 3.01
F 2.97 1.83 0.05
C 0.97 0.79 -0.71
C -1.63 -0.04 1.11
H -0.85 0.55 2.97
H 0.17 0.47 -2.72
C 2.43 1.16 -0.98
F 3.17 0.06 -1.16
C -1.61 -0.14 2.61
O -2.46 0.62 0.53
H -0.39 3.79 0.13
H 1.17 -0.85 -2.10
N -0.50 -2.20 0.78
H -1.43 -2.48 1.05
H -0.81 1.80 -0.86
C -0.78 -0.82 -1.21
C -0.54 -0.79 0.35
C 0.84 -0.11 0.52
F -0.06 2.50 1.63
H -0.45 -3.96 -0.40
F 2.57 1.91 -2.07
C 0.42 -0.10 -1.83
H 0.95 0.42 1.46
H 1.31 3.33 0.43
C -0.17 -2.91 -0.46
H -1.34 -1.14 2.95
H -1.81 -2.53 -1.59
H 0.91 -2.85 -0.62
H -1.71 -0.33 -1.46
N 0.16 2.01 -0.68
H 1.60 -0.90 0.48
N -0.84 -2.24 -1.57

Structure: CC(=O)[C@]12C[C@@](NCF)(C(F)(F)F)C[C@H]1NCN2

33
C10H15F4N3O
H 1.88 0.53 -0.02
H 2.03 -3.08 -1.33
H 1.45 1.79 -1.96
H -1.03 -1.78 -0.15
N -2.61 0.67 0.19
F 0.72 -2.41 2.93
C -2.30 2.10 -0.04
H 0.87 0.85 -3.36
C 1.00 -1.19 2.48
N -0.80 2.30 -0.08
H 1.14 1.09 1.48
N 1.48 -2.04 0.34
C 0.98 0.48 0.58
H -0.51 2.73 0.78
C -0.30 0.92 -0.11
H 2.43 -2.04 0.68
H -2.75 2.42 -0.98
C -0.28 0.55 -1.61
F 2.31 -0.98 2.70
H -2.77 0.23 -0.71
H -0.01 2.28 -2.79
H -2.70 2.71 0.77
C 0.58 1.42 -2.49
F 0.33 -0.33 3.24
H 0.42 -2.28 -1.43
F 2.02 -1.12 -1.76
C 1.44 -2.20 -1.06
O -0.96 -0.35 -2.06
C -0.86 -1.24 0.78
C -1.35 0.19 0.70
C 0.68 -1.02 0.99
H -1.29 -1.82 1.60
H -1.25 0.61 1.71

Structure: CC(=O)[C@]12C[C@@](NCF)(C(F)(F)F)C[C@@H]1NCN2